Bond dissociation enthalpies, computed (gas phase, 298.15 K, from a machine-learned potential, ±0.5 kcal/mol)

**CC(C)(Br)CO**

bond: radicals formed | bond dissociation enthalpy (kcal/mol)
C-C: [CH3] + C[C](Br)CO | 90.3
C-Br: C[C](C)CO + [Br] | 72.8
C-C: C[C](C)Br + [CH2]O | 86.8
C-O: [CH2]C(C)(C)Br + [OH] | 93.8
C-H: [CH2]C(C)(Br)CO + [H] | 99.6
C-H: CC(C)(Br)[CH]O + [H] | 93.8
O-H: CC(C)(Br)C[O] + [H] | 106.2

**CC(C)(Br)C[N+](=O)[O-]**

C-C: [CH3] + C[C](Br)C[N+](=O)[O-] | 87.9
C-Br: C[C](C)C[N+](=O)[O-] + [Br] | 67.2
C-C: C[C](C)Br + [CH2][N+](=O)[O-] | 86.7
C-H: [CH2]C(C)(Br)C[N+](=O)[O-] + [H] | 100.1
C-H: CC(C)(Br)[CH][N+](=O)[O-] + [H] | 98.5
C-N: [CH2]C(C)(C)Br + O=[N+][O-] | 57.4

**CC(C)(C#N)CC(=O)O**

C-C: [CH3] + C[C](C#N)CC(=O)O | 80.2
C-C: C[C](C)CC(=O)O + [C]#N | 116.0
C-C: C[C](C)C#N + [CH2]C(=O)O | 74.1
C-C: [CH2]C(C)(C)C#N + O=[C]O | 92.7
C-O: CC(C)(C#N)C[C]=O + [OH] | 109.4
C-H: [CH2]C(C)(C#N)CC(=O)O + [H] | 103.4
C-H: CC(C)(C#N)[CH]C(=O)O + [H] | 96.0
O-H: CC(C)(C#N)CC([O])=O + [H] | 110.5